Bonds broken and formed, calculated (isolated molecules, 298.15 K, bond dissociation enthalpies in kJ/mol, machine-learned potential, ±2 kJ/mol)

Oc1cc2ccc(Br)cc2o1 + ClCl -> Cl + Oc1cc2cc(Cl)c(Br)cc2o1: ΔH -111.7 kJ/mol
  broken: H-C in Oc1cc2ccc(Br)cc2o1 478.3, Cl-Cl in ClCl 242.0
  formed: H-Cl in Cl 431.1, C-Cl in Oc1cc2cc(Cl)c(Br)cc2o1 400.9

C=Cc1cc(SC)n[nH]1 + Cl -> C=Cc1[nH]nc(SC)c1Cl + [H][H]: ΔH 73.1 kJ/mol
  broken: C-H in C=Cc1cc(SC)n[nH]1 507.1, Cl-H in Cl 431.1
  formed: C-Cl in C=Cc1[nH]nc(SC)c1Cl 429.7, H-H in [H][H] 435.4

COC(=O)CS(C)(=O)=O + C -> CCOC(=O)CS(C)(=O)=O + [H][H]: ΔH 39.4 kJ/mol
  broken: C-H in COC(=O)CS(C)(=O)=O 419.5, C-H in C 438.0
  formed: C-C in CCOC(=O)CS(C)(=O)=O 382.7, H-H in [H][H] 435.4